# Isomers of C6H11NO3 (calculated, gas phase, 298.15 K, from a machine-learned potential, ±0.2 kcal/mol)

isomer: enthalpy above the lowest of these (kcal/mol)
COC(=O)C/C=N/CCO: 0.0
COC(=O)C/C=N\CCO: 2.6